Computed heats of reaction (isolated molecules, 298.15 K, ±0.6 kcal/mol):

{"reaction": "NCc1coc(C=O)n1 + [H][H] ⇌ NCc1coc(CO)n1", "type": "hydrogenation of the C=O bond", "reaction_enthalpy_kcal_per_mol": -19.8}
{"reaction": "NCc1coc(C=O)n1 + NO ⇌ NCc1coc(C=NO)n1 + O", "type": "oxime formation", "reaction_enthalpy_kcal_per_mol": -14.9}
{"reaction": "NCc1coc(C=O)n1 + O[N+](=O)[O-] ⇌ NCc1nc(C=O)oc1[N+](=O)[O-] + O", "type": "nitration of the aromatic ring with nitric acid", "reaction_enthalpy_kcal_per_mol": -20.6}
{"reaction": "NCc1coc(C=O)n1 + O ⇌ NCc1coc(C(O)O)n1", "type": "hydration of the carbonyl group", "reaction_enthalpy_kcal_per_mol": -6.7}
{"reaction": "NCc1coc(C=O)n1 + C ⇌ C=O + Cc1nc(CN)co1", "type": "exchange of groups with methane", "reaction_enthalpy_kcal_per_mol": 5.3}
{"reaction": "NCc1coc(C=O)n1 + OO ⇌ NCc1coc(C(=O)O)n1 + O", "type": "oxidation of the C(=O)-H group with hydrogen peroxide", "reaction_enthalpy_kcal_per_mol": -85.3}
{"reaction": "NCc1coc(C=O)n1 + CO ⇌ COC(O)c1nc(CN)co1", "type": "addition of methanol to the carbonyl group", "reaction_enthalpy_kcal_per_mol": -11.9}
{"reaction": "NCc1coc(C=O)n1 + CN ⇌ CN=Cc1nc(CN)co1 + O", "type": "imine formation with methylamine", "reaction_enthalpy_kcal_per_mol": -7.4}
{"reaction": "NCc1coc(Cl)n1 + C ⇌ CN + Cc1coc(Cl)n1", "type": "exchange of groups with methane", "reaction_enthalpy_kcal_per_mol": 3.9}
{"reaction": "NCc1coc(Cl)n1 + ClCl ⇌ NCc1nc(Cl)oc1Cl + Cl", "type": "chlorination of the aromatic ring", "reaction_enthalpy_kcal_per_mol": -24.4}
{"reaction": "NCc1coc(Cl)n1 + O[N+](=O)[O-] ⇌ NCc1nc(Cl)oc1[N+](=O)[O-] + O", "type": "nitration of the aromatic ring with nitric acid", "reaction_enthalpy_kcal_per_mol": -22.0}
{"reaction": "NCc1coc(Cl)n1 + ClCl ⇌ NC(Cl)c1coc(Cl)n1 + Cl", "type": "chlorination of a saturated carbon", "reaction_enthalpy_kcal_per_mol": -32.9}
{"reaction": "NCc1coc(F)n1 + ClCl ⇌ NCc1nc(F)oc1Cl + Cl", "type": "chlorination of the aromatic ring", "reaction_enthalpy_kcal_per_mol": -24.1}
{"reaction": "NCc1coc(F)n1 + O[N+](=O)[O-] ⇌ NCc1nc(F)oc1[N+](=O)[O-] + O", "type": "nitration of the aromatic ring with nitric acid", "reaction_enthalpy_kcal_per_mol": -21.5}
{"reaction": "NCc1coc(F)n1 + C ⇌ CN + Cc1coc(F)n1", "type": "exchange of groups with methane", "reaction_enthalpy_kcal_per_mol": 3.9}
{"reaction": "NCc1coc(F)n1 + ClCl ⇌ NC(Cl)c1coc(F)n1 + Cl", "type": "chlorination of a saturated carbon", "reaction_enthalpy_kcal_per_mol": -32.8}
{"reaction": "NCc1coc(N)n1 + C ⇌ CN + Cc1coc(N)n1", "type": "exchange of groups with methane", "reaction_enthalpy_kcal_per_mol": 4.3}
{"reaction": "NCc1coc(N)n1 + ClCl ⇌ Nc1nc(C(N)Cl)co1 + Cl", "type": "chlorination of a saturated carbon", "reaction_enthalpy_kcal_per_mol": -33.6}
{"reaction": "NCc1coc(N)n1 + ClCl ⇌ NCc1nc(N)oc1Cl + Cl", "type": "chlorination of the aromatic ring", "reaction_enthalpy_kcal_per_mol": -25.7}
{"reaction": "NCc1coc(N)n1 + O[N+](=O)[O-] ⇌ NCc1nc(N)oc1[N+](=O)[O-] + O", "type": "nitration of the aromatic ring with nitric acid", "reaction_enthalpy_kcal_per_mol": -25.4}